Reaction enthalpies from bond strengths, calculated (gas phase, 298.15 K, bond dissociation enthalpies in kJ/mol, ±2 kJ/mol)

C#CCCC(=O)N(C)CC(=O)O + F → C#CCCF + CN(C=O)CC(=O)O; broken C-C in C#CCCC(=O)N(C)CC(=O)O 370, F-H in F 570; formed C-F in C#CCCF 475, C-H in CN(C=O)CC(=O)O 399; ΔH 940 - 874 = 66 kJ/mol

[SiH3]n1cccc1 + CCl → C + [SiH3]n1ccc(Cl)c1; broken H-C in [SiH3]n1cccc1 498, C-Cl in CCl 350; formed H-C in C 438, C-Cl in [SiH3]n1ccc(Cl)c1 424; ΔH 848 - 862 = -14 kJ/mol

CS(=O)(=O)CCCS(C)(=O)=O + CCl → CC(CCS(C)(=O)=O)S(C)(=O)=O + Cl; broken C-H in CS(=O)(=O)CCCS(C)(=O)=O 422, C-Cl in CCl 350; formed C-C in CC(CCS(C)(=O)=O)S(C)(=O)=O 380, H-Cl in Cl 431; ΔH 772 - 811 = -39 kJ/mol

OCc1ccc(F)cn1 + O → OC(O)c1ccc(F)cn1 + [H][H]; broken C-H in OCc1ccc(F)cn1 334, O-H in O 496; formed C-O in OC(O)c1ccc(F)cn1 348, H-H in [H][H] 435; ΔH 830 - 783 = 47 kJ/mol

O=C(CBr)CC1CC1 + CCl → CBr + O=C(CCl)CC1CC1; broken Br-C in O=C(CBr)CC1CC1 264, C-Cl in CCl 350; formed Br-C in CBr 294, C-Cl in O=C(CCl)CC1CC1 319; ΔH 614 - 613 = 1 kJ/mol